Bonds broken and formed (computed, isolated molecules, 298.15 K, bond dissociation enthalpies in kJ/mol, machine-learned potential, ±2 kJ/mol)

NC(=O)CC(=C=O)C1CC1 + hydrogen peroxide, OO -> O=C=C(CC(=O)O)C1CC1 + hydroxylamine, NO: ΔH -99.6 kJ/mol
  broken: C-N in NC(=O)CC(=C=O)C1CC1 412.0, O-O in hydrogen peroxide, OO 209.5
  formed: C-O in O=C=C(CC(=O)O)C1CC1 455.2, N-O in hydroxylamine, NO 265.9

NCCC=C=O + hydrogen peroxide, OO -> NCO + O=C=CCO: ΔH -227.1 kJ/mol
  broken: C-C in NCCC=C=O 299.8, O-O in hydrogen peroxide, OO 209.5
  formed: C-O in NCO 386.6, C-O in O=C=CCO 349.8

Nc1ccc(C(=C=O)Cc2ccncc2)cc1 + water, O -> Oc1ccncc1 + CC(=C=O)c1ccc(N)cc1: ΔH 32.3 kJ/mol
  broken: C-C in Nc1ccc(C(=C=O)Cc2ccncc2)cc1 385.5, O-H in water, O 496.4
  formed: C-O in Oc1ccncc1 470.1, C-H in CC(=C=O)c1ccc(N)cc1 379.5